## Bond dissociation enthalpies of CC(C)c1c[nH]c2cc(CO)ccc12 (calculated, isolated molecules, 298.15 K, machine-learned potential, ±0.6 kcal/mol)

bond: radicals formed; bond dissociation enthalpy (kcal/mol)
C-H: CC(C)c1[c][nH]c2cc(CO)ccc12 + [H]; 119.1
C-H: CC(C)c1c[nH]c2cc(CO)[c]cc12 + [H]; 113.0
C-H: CC(C)c1c[nH]c2[c]c(CO)ccc12 + [H]; 112.7
C-H: CC(C)c1c[nH]c2cc(CO)c[c]c12 + [H]; 112.1
C-C: C[CH]C + OCc1ccc2[c]c[nH]c2c1; 107.6
O-H: CC(C)c1c[nH]c2cc(C[O])ccc12 + [H]; 103.8
C-H: [CH2]C(C)c1c[nH]c2cc(CO)ccc12 + [H]; 101.3
C-C: CC(C)c1c[nH]c2c[c]ccc12 + [CH2]O; 98.8
N-H: CC(C)C1=C[N]c2cc(CO)ccc21 + [H]; 89.8
C-H: C[C](C)c1c[nH]c2cc(CO)ccc12 + [H]; 86.5
C-H: CC(C)c1c[nH]c2cc([CH]O)ccc12 + [H]; 82.7
C-O: [CH2]c1ccc2c(C(C)C)c[nH]c2c1 + [OH]; 80.6
C-C: [CH3] + C[CH]c1c[nH]c2cc(CO)ccc12; 76.9